Computed reaction enthalpies from bond strengths (isolated molecules, 298.15 K, bond dissociation enthalpies in kJ/mol, machine-learned potential, ±2 kJ/mol):

O=CCCP(=O)(O)O + bromine, BrBr → O=P(O)(O)CBr + O=CCBr: ΔH 15.1 kJ/mol
  broken: C-C in O=CCCP(=O)(O)O 359.8, Br-Br in bromine, BrBr 192.5
  formed: C-Br in O=P(O)(O)CBr 280.8, C-Br in O=CCBr 256.4

BrN1CCC(C2CC2)C1 + hydrogen sulfide, S → mercaptocyclopropane, SC1CC1 + BrN1CCCC1: ΔH 26.1 kJ/mol
  broken: C-C in BrN1CCC(C2CC2)C1 404.8, S-H in hydrogen sulfide, S 380.5
  formed: C-S in mercaptocyclopropane, SC1CC1 349.3, C-H in BrN1CCCC1 409.9

COC1=CC1 + hydrogen peroxide, OO → COC1=C(O)C1 + water, O: ΔH -248.6 kJ/mol
  broken: C-H in COC1=CC1 470.2, O-O in hydrogen peroxide, OO 209.5
  formed: C-O in COC1=C(O)C1 431.9, H-O in water, O 496.4

C#CNC(=S)Nc1ccc(C#N)cc1 + hydrogen, [H][H] → C#CNC(=S)Nc1ccccc1 + hydrogen cyanide, C#N: ΔH -5.1 kJ/mol
  broken: C-C in C#CNC(=S)Nc1ccc(C#N)cc1 561.1, H-H in hydrogen, [H][H] 435.4
  formed: C-H in C#CNC(=S)Nc1ccccc1 473.3, C-H in hydrogen cyanide, C#N 528.3